# Computed reaction thermochemistry (isolated molecules, 298.15 K, ±0.6 kcal/mol)

reaction: reaction enthalpy (kcal/mol); Gibbs energy of reaction (kcal/mol); log10 K
C=CC(CCO)OC(C)=O -> C=CC(C=C)OC(C)=O + O (water): 13.0; 0.6; -0.4
CC(C)(C)c1nc(C(F)(F)F)co1 + O[N+](=O)[O-] (nitric acid) -> CC(C)(C)c1nc(C(F)(F)F)c([N+](=O)[O-])o1 + O (water): -17.6; -16.0; 11.7
CS(=O)CC(=N)C1CO1 + ClCl (chlorine) -> CS(=O)C(Cl)C(=N)C1CO1 + Cl (hydrogen chloride): -23.9; -23.4; 17.2